# Enthalpies of isomers, computed (gas phase, 298.15 K)

## C9H12O3 (±0.2 kcal/mol)

{"isomer": "O=C(/C=C(/O)[C@@H]1CO1)CC1CC1", "enthalpy_above_the_lowest_of_these_kcal_per_mol": 6.0}
{"isomer": "O=C(/C=C(\\O)[C@@H]1CO1)CC1CC1", "enthalpy_above_the_lowest_of_these_kcal_per_mol": 0.0}

## C16H20N4O2S (±1 kcal/mol)

{"isomer": "CSc1ccc(C(C)(C)c2ncnnc2[N+](=O)[O-])c(C(C)C)c1", "enthalpy_above_the_lowest_of_these_kcal_per_mol": 91.6}
{"isomer": "CS(=O)(=O)c1cncc(CCC[C@@H]2Cc3cnncc32)c1CN", "enthalpy_above_the_lowest_of_these_kcal_per_mol": 64.0}
{"isomer": "Cc1ccc(NN)cc1N(C)C(=O)c1cc(COC2CC2)ns1", "enthalpy_above_the_lowest_of_these_kcal_per_mol": 49.6}
{"isomer": "c1nc(CC[C@@H](O[C@@H]2CCSC2)c2ccon2)c2c(n1)NCC2", "enthalpy_above_the_lowest_of_these_kcal_per_mol": 31.2}
{"isomer": "O=S(=O)(Nc1ccc2ccccc2c1)[C@@]12CNCC[C@@H]1CNN2", "enthalpy_above_the_lowest_of_these_kcal_per_mol": 24.9}
{"isomer": "CN(C)[C@@H]1CCCc2ccc(C(=O)Oc3cncs3)nc2NC1", "enthalpy_above_the_lowest_of_these_kcal_per_mol": 18.9}
{"isomer": "CC(C)(CNS(=O)(=O)c1ccccn1)[C@@H]1CCc2cncnc21", "enthalpy_above_the_lowest_of_these_kcal_per_mol": 5.0}
{"isomer": "O=S(=O)(NC1CCCCC1)[C@@H](c1ccccn1)c1ccncn1", "enthalpy_above_the_lowest_of_these_kcal_per_mol": 0.0}